Geometry, calculated (gas phase, Å, at the energy minimum)

**CC(=O)CCON=O, C4H7NO3**

Rotational constants (GHz): 3.805, 1.197, 1.049

15
CC(=O)CCON=O
C 1.9919 0.0779 1.1764
C 0.5566 0.3204 0.7988
O 0.0286 1.4025 0.9181
C -0.2100 -0.8741 0.2612
C -1.4349 -0.4697 -0.5240
O -1.0087 0.1533 -1.7405
N -1.6026 1.4483 -1.8532
O -1.2309 1.9901 -2.8195
H 2.0838 -0.8285 1.7748
H 2.5722 -0.0763 0.2655
H 2.3864 0.9317 1.7178
H 0.4495 -1.4951 -0.3466
H -0.5068 -1.4831 1.1204
H -2.0357 -1.3393 -0.7847
H -2.0395 0.2419 0.0355

**O=C(NCC1CC1)c1cccc(F)c1, C11H12FNO**

Rotational constants (GHz): 1.667, 0.311, 0.283

26
O=C(NCC1CC1)c1cccc(F)c1
O -1.6404 0.4314 -0.5678
C -0.4445 0.5700 -0.3675
N 0.0739 0.8425 0.8580
C -0.7655 0.8473 2.0450
C -0.8297 -0.4905 2.7284
C -2.0767 -0.8531 3.4831
C -1.7571 -1.5368 2.1816
C 0.5476 0.4524 -1.4863
C 1.8197 1.0226 -1.4499
C 2.6857 0.8630 -2.5264
C 2.2950 0.1343 -3.6431
C 1.0231 -0.4122 -3.6575
F 0.6376 -1.1121 -4.7353
C 0.1386 -0.2647 -2.6085
H 1.0653 0.7420 0.9785
H -1.7615 1.1434 1.7207
H -0.3881 1.6105 2.7264
H 0.1052 -0.8403 3.1479
H -2.8820 -0.1334 3.4852
H -1.9705 -1.4202 4.3947
H -1.4360 -2.5661 2.2215
H -2.3362 -1.2639 1.3126
H 2.1317 1.6209 -0.6053
H 3.6681 1.3118 -2.4993
H 2.9495 -0.0089 -4.4898
H -0.8529 -0.6900 -2.6469

**CC(=O)CC(=O)/C=C\[C@@H](O)C=O, C8H10O4**

Rotational constants (GHz): 2.081, 0.413, 0.391

22
CC(=O)CC(=O)/C=C\[C@@H](O)C=O
C -0.9951 -1.2100 -3.1296
C -1.7533 -0.4810 -2.0578
O -2.7588 -0.9142 -1.5446
C -1.1542 0.8450 -1.5993
C -0.1796 0.5463 -0.4741
O 1.0187 0.4839 -0.6848
C -0.7769 0.3046 0.8533
C -0.0849 0.3730 1.9996
C 1.3802 0.6642 2.1631
O 1.6248 1.1959 3.4351
C 2.1720 -0.6193 1.9736
O 2.8836 -1.0383 2.8543
H -1.4003 -2.2075 -3.2638
H 0.0633 -1.2539 -2.8707
H -1.0725 -0.6511 -4.0631
H -1.9643 1.4772 -1.2431
H -0.6020 1.3236 -2.4041
H -1.8415 0.1124 0.8799
H -0.6014 0.2210 2.9395
H 1.7130 1.3503 1.3780
H 2.2694 0.6053 3.8495
H 2.0597 -1.1276 1.0089

**C=C(C)/C=C/[C@@H]1C[C@@H]1NC(C)=O, C10H15NO**

Rotational constants (GHz): 1.160, 0.695, 0.551

27
C=C(C)/C=C/[C@@H]1C[C@@H]1NC(C)=O
C 2.4494 0.0015 -2.0983
C 1.8062 0.7082 -1.1562
C 1.5498 2.1773 -1.3157
C 1.3238 0.0403 0.0505
C 0.6373 0.6428 1.0311
C 0.0305 -0.0238 2.1984
C 0.0943 -1.5087 2.4230
C -1.2025 -0.8932 2.0018
N -1.6472 -1.1497 0.6747
C -2.1648 -0.1581 -0.1055
C -2.3902 -0.5314 -1.5488
O -2.3938 0.9543 0.3306
H 2.6292 -1.0582 -1.9743
H 2.8075 0.4672 -3.0057
H 2.0095 2.7410 -0.5029
H 0.4803 2.3910 -1.2916
H 1.9562 2.5382 -2.2574
H 1.5406 -1.0205 0.1177
H 0.4244 1.7017 0.9548
H -0.0166 0.5824 3.0920
H 0.1829 -1.8645 3.4374
H 0.6118 -2.1061 1.6862
H -1.9859 -0.7829 2.7377
H -1.4313 -2.0329 0.2510
H -2.5471 -1.5997 -1.6864
H -1.5084 -0.2345 -2.1168
H -3.2460 0.0183 -1.9274

**C=C(C)/C=C\[C@@H]1C[C@H]1NC(C)=O, C10H15NO**

Rotational constants (GHz): 1.415, 0.550, 0.429

27
C=C(C)/C=C\[C@@H]1C[C@H]1NC(C)=O
C -0.0162 2.5283 3.2183
C -0.1732 1.8501 2.0697
C 0.8292 1.9912 0.9610
C -1.3253 0.9545 1.9542
C -1.7373 0.1727 0.9409
C -1.1764 -0.0109 -0.4099
C -2.0624 -0.6159 -1.4738
C -0.9433 -1.4204 -0.8938
N 0.1932 -1.6597 -1.7224
C 1.4659 -1.6070 -1.2331
C 2.5468 -2.0212 -2.2016
O 1.7116 -1.2540 -0.0951
H 0.8262 3.1884 3.3688
H -0.7255 2.4289 4.0285
H 1.6562 2.6190 1.2870
H 0.3793 2.4593 0.0840
H 1.2240 1.0194 0.6638
H -1.9305 0.9100 2.8529
H -2.6195 -0.4297 1.1373
H -0.4458 0.6957 -0.7626
H -3.0698 -0.8840 -1.1914
H -1.9432 -0.2567 -2.4850
H -1.1928 -2.2104 -0.1973
H 0.0476 -2.0537 -2.6348
H 3.4053 -1.3718 -2.0598
H 2.2236 -1.9824 -3.2399
H 2.8522 -3.0396 -1.9661

**O=C(O)[C@@H](c1ccccc1)c1ccncc1, C13H11NO2**

Rotational constants (GHz): 0.757, 0.407, 0.334

27
O=C(O)[C@@H](c1ccccc1)c1ccncc1
O -1.1773 2.5403 0.3822
C -1.2543 1.8216 -0.5785
O -1.7315 2.2378 -1.7662
C -0.8124 0.3740 -0.6388
C 0.6928 0.2869 -0.8391
C 1.2000 -0.7741 -1.5882
C 2.5694 -0.9262 -1.7624
C 3.4494 -0.0147 -1.1886
C 2.9501 1.0456 -0.4428
C 1.5782 1.1980 -0.2666
C -1.2652 -0.3882 0.5870
C -0.7601 -0.1239 1.8565
C -1.2213 -0.8742 2.9292
N -2.1265 -1.8528 2.8258
C -2.6026 -2.0987 1.6053
C -2.2099 -1.4004 0.4685
H -1.9567 3.1708 -1.6568
H -1.2882 -0.0693 -1.5121
H 0.5173 -1.4862 -2.0338
H 2.9477 -1.7531 -2.3465
H 4.5152 -0.1293 -1.3247
H 3.6273 1.7597 0.0039
H 1.2001 2.0292 0.3126
H -0.0253 0.6513 2.0130
H -0.8442 -0.6825 3.9252
H -3.3339 -2.8932 1.5293
H -2.6381 -1.6487 -0.4936